One bond to hydrogen stretched or pressed: calculated positions (nm) and forces (kJ/mol/nm, ±9); atoms in the order of the SMILES, hydrogens last

molecule	bond	relaxed length (nm)	length (nm)	force on H, away from its neighbour (kJ/mol/nm)	energy above the relaxed shape (kJ/mol)
C/N=C\C1CC1	C6–H15	0.1079	0.1295	-3996	52.6
O=C(O)C/C=N/C(=O)CC(=O)O	C9–H18	0.1092	0.1202	-2551	15.6
C=C(C)[C@H](O)[C@@H](O)CC=O	C9–H22	0.1103	0.0971	5746	33.1
C=C[C@H](OC(=O)CC(C)(C)C)C(F)(F)F	C11–H29	0.1090	0.1003	3586	14.4
FC[C@@H]1CC[C@H](CCl)CC1	C5–H16	0.1094	0.1204	-2430	14.7
CSC1=CCC[C@H]1[SiH3]	Si8–H19	0.1476	0.1918	-3117	95.2

C/N=C\C1CC1

atom x y z Fx Fy Fz
C1 -0.1375 -0.1967 0.0463 1 -22 16
N2 -0.0339 -0.1402 0.1316 23 41 -35
C3 0.0280 -0.0364 0.0922 -28 -97 29
C4 0.0105 0.0420 -0.0317 53 93 140
C5 0.1354 0.0996 -0.0946 66 69 81
C6 0.0408 0.1900 -0.0233 1003 1170 3211
H7 -0.2322 -0.1455 0.0641 -10 13 2
H8 -0.1146 -0.1909 -0.0603 7 5 -9
H9 -0.1510 -0.3011 0.0729 -5 1 -4
H10 0.1052 0.0020 0.1590 8 22 3
H11 -0.0687 0.0131 -0.0988 -44 6 -6
H12 0.1391 0.1037 -0.2024 0 24 4
H13 0.2292 0.0764 -0.0464 1 -18 -10
H14 -0.0211 0.2561 -0.0818 40 90 152
H15 0.0763 0.2359 0.0925 -1112 -1396 -3575

O=C(O)C/C=N/C(=O)CC(=O)O

atom x y z Fx Fy Fz
O1 -0.1041 0.1864 -0.2446 20 -5 -14
C2 -0.1973 0.1887 -0.1688 -29 7 3
O3 -0.3213 0.2262 -0.2046 14 -18 58
C4 -0.1915 0.1512 -0.0230 -29 16 3
C5 -0.0575 0.0974 0.0137 -15 -33 11
N6 -0.0466 -0.0158 0.0704 -11 41 -18
C7 0.0813 -0.0577 0.1088 -88 -129 21
O8 0.1496 0.0064 0.1862 40 18 9
C9 0.1187 -0.1925 0.0533 -1341 -1524 1004
C10 0.2615 -0.2425 0.0730 -46 -75 31
O11 0.2997 -0.3399 0.0143 1 35 5
O12 0.3390 -0.1759 0.1584 -44 22 -11
H13 -0.3177 0.2486 -0.2983 6 17 -46
H14 -0.2694 0.0789 -0.0001 5 3 0
H15 -0.2123 0.2415 0.0349 7 -11 -3
H16 0.0297 0.1582 -0.0103 12 9 -7
H17 0.0964 -0.1952 -0.0532 -72 -74 10
H18 0.0452 -0.2734 0.1034 1551 1727 -1059
H19 0.2898 -0.0980 0.1912 19 -25 2

C=C(C)[C@H](O)[C@@H](O)CC=O

atom x y z Fx Fy Fz
C1 -0.0287 0.1162 0.2243 -2 -5 -8
C2 0.0112 0.1259 0.0973 -9 29 -12
C3 -0.0328 0.2372 0.0069 -4 -29 4
C4 0.1043 0.0232 0.0392 7 -11 2
O5 0.2160 0.0902 -0.0164 -5 3 7
C6 0.0388 -0.0622 -0.0690 17 6 38
O7 0.1426 -0.1464 -0.1175 1 -18 -15
C8 -0.0775 -0.1440 -0.0166 73 50 -42
C9 -0.1384 -0.2324 -0.1215 4368 2904 -1244
O10 -0.0954 -0.2435 -0.2342 186 21 -309
H11 0.0065 0.0362 0.2880 3 -3 7
H12 -0.0967 0.1883 0.2675 -1 3 2
H13 -0.0926 0.3099 0.0615 -3 1 1
H14 0.0538 0.2871 -0.0360 11 9 1
H15 -0.0926 0.1995 -0.0763 4 5 3
H16 0.1369 -0.0447 0.1190 0 5 -6
H17 0.2615 0.0247 -0.0704 5 0 -5
H18 0.0045 0.0032 -0.1496 -12 10 -15
H19 0.1074 -0.1910 -0.1952 -3 8 11
H20 -0.1563 -0.0797 0.0236 11 -3 11
H21 -0.0452 -0.2081 0.0662 4 12 5
H22 -0.2168 -0.2828 -0.0944 -4647 -2996 1565

C=C[C@H](OC(=O)CC(C)(C)C)C(F)(F)F

atom x y z Fx Fy Fz
C1 0.1344 -0.1175 0.2985 18 10 -11
C2 0.1437 0.0003 0.2374 30 -18 7
C3 0.0281 0.0945 0.2281 -14 20 -9
O4 -0.0088 0.1152 0.0915 -3 -10 -3
C5 -0.1009 0.0278 0.0429 15 15 -20
O6 -0.1527 -0.0570 0.1105 -13 -9 20
C7 -0.1245 0.0509 -0.1035 -2 10 -1
C8 -0.0503 -0.0509 -0.1928 -58 73 48
C9 -0.0701 -0.0068 -0.3377 -1 -8 20
C10 0.0988 -0.0518 -0.1599 -6 -64 0
C11 -0.1083 -0.1908 -0.1741 -1617 2155 2023
C12 0.0620 0.2327 0.2810 -32 9 -19
F13 0.1655 0.2872 0.2167 10 1 0
F14 0.0936 0.2254 0.4104 8 0 16
F15 -0.0415 0.3159 0.2689 10 -11 8
H16 0.2186 -0.1849 0.3032 -9 9 -2
H17 0.0419 -0.1492 0.3446 -11 -7 2
H18 0.2355 0.0319 0.1893 -18 -5 12
H19 -0.0573 0.0573 0.2844 11 -3 -5
H20 -0.2317 0.0423 -0.1212 7 1 1
H21 -0.0922 0.1517 -0.1288 2 6 -1
H22 -0.0215 -0.0770 -0.4055 3 -1 -12
H23 -0.0273 0.0921 -0.3546 5 -3 -6
H24 -0.1760 -0.0029 -0.3632 -6 1 -1
H25 0.1416 0.0481 -0.1676 11 26 -6
H26 0.1170 -0.0889 -0.0589 0 9 5
H27 0.1517 -0.1173 -0.2293 2 11 3
H28 -0.0986 -0.2247 -0.0711 -41 51 16
H29 -0.0604 -0.2558 -0.2336 1724 -2311 -2133
H30 -0.2142 -0.1927 -0.2002 -26 45 47

FC[C@@H]1CC[C@H](CCl)CC1

atom x y z Fx Fy Fz
F1 -0.0344 -0.1339 0.3117 -10 -11 10
C2 0.0464 -0.1254 0.1988 13 43 -1
C3 -0.0369 -0.1468 0.0741 -18 -22 -8
C4 0.0518 -0.1475 -0.0507 89 40 96
C5 0.1041 -0.0087 -0.0872 1262 693 1515
C6 -0.0100 0.0913 -0.1031 100 39 98
C7 0.0400 0.2309 -0.1343 -15 -7 -8
Cl8 0.1238 0.2394 -0.2923 4 -7 6
C9 -0.0947 0.0956 0.0241 -19 3 -10
C10 -0.1481 -0.0428 0.0603 5 13 8
H11 0.1232 -0.2023 0.2075 3 -9 2
H12 0.0941 -0.0275 0.2011 -12 -28 0
H13 -0.0830 -0.2454 0.0846 8 12 -4
H14 0.1354 -0.2165 -0.0371 -5 3 -4
H15 -0.0069 -0.1859 -0.1343 -9 26 -25
H16 0.1790 0.0317 -0.0021 -1495 -803 -1740
H17 0.1617 -0.0141 -0.1795 80 38 68
H18 -0.0738 0.0586 -0.1860 19 -18 -1
H19 -0.0420 0.3019 -0.1397 -7 7 -3
H20 0.1115 0.2645 -0.0595 -4 -5 -3
H21 -0.0340 0.1352 0.1061 8 3 5
H22 -0.1782 0.1648 0.0112 5 -8 -4
H23 -0.2057 -0.0380 0.1527 -4 -3 1
H24 -0.2165 -0.0757 -0.0184 3 -1 2

CSC1=CCC[C@H]1[SiH3]

atom x y z Fx Fy Fz
C1 -0.0101 0.3170 0.0475 -46 -13 20
S2 0.1126 0.1870 0.0631 -3 -22 -3
C3 0.0138 0.0455 0.0397 30 77 -2
C4 -0.1181 0.0359 0.0174 -30 7 -1
C5 -0.1594 -0.1078 -0.0011 -22 9 -10
C6 -0.0388 -0.1856 0.0541 2 -24 -72
C7 0.0815 -0.0896 0.0376 109 108 73
Si8 0.1722 -0.1192 -0.1247 1967 1841 -412
H9 -0.0865 0.3069 0.1244 14 11 -21
H10 -0.0557 0.3149 -0.0512 6 2 10
H11 0.0425 0.4112 0.0610 3 2 3
H12 -0.1864 0.1191 0.0086 19 -27 5
H13 -0.2517 -0.1325 0.0515 13 -3 -4
H14 -0.1760 -0.1298 -0.1070 -3 -4 1
H15 -0.0541 -0.2050 0.1603 28 7 -3
H16 -0.0244 -0.2817 0.0047 -9 -19 3
H17 0.1531 -0.0999 0.1196 -13 5 -27
H18 0.2334 -0.2538 -0.1221 69 93 -23
H19 0.3095 0.0113 -0.1545 -2221 -2135 475
H20 0.0746 -0.1137 -0.2356 88 82 -12